## Electron affinities of radicals, computed (isolated molecules, 298.15 K, ±0.4 kcal/mol)

radical: anion, electron affinity (kcal/mol)
CC(C[NH])CCCl: CC(C[NH-])CCCl, 25.1
[NH]CCCOC=O: [NH-]CCCOC=O, 27.7
CCOC(=O)[CH]Cl: CCOC(=O)[CH-]Cl, 43.8
C#CCC([NH])=N: C#CCC(=N)[NH-], 50.6
[C]#CCC(=N)N: [C-]#CCC(=N)N, 78.4